**Computed bonds broken and formed (gas phase, 298.15 K, bond dissociation enthalpies in kJ/mol, from a machine-learned potential, ±2 kJ/mol)**

CC(C)CC(N)CBr + CCl → CCC(N)CBr + CC(C)Cl
Broken: C-C in CC(C)CC(N)CBr 366.8, C-Cl in CCl 349.7
Formed: C-C in CCC(N)CBr 377.6, C-Cl in CC(C)Cl 356.8
ΔH = 716.5 - 734.4 = -17.9 kJ/mol

CC(C)CC(N)CC(C)(C)C + F → CF + CCCC(N)CC(C)(C)C
Broken: C-C in CC(C)CC(N)CC(C)(C)C 366.0, F-H in F 570.3
Formed: C-F in CF 461.5, C-H in CCCC(N)CC(C)(C)C 410.2
ΔH = 936.3 - 871.7 = 64.6 kJ/mol

CC(C)CC(N)CC(N)=O + CCl → CC(C)C + NC(=O)CC(N)CCl
Broken: C-C in CC(C)CC(N)CC(N)=O 369.6, C-Cl in CCl 349.7
Formed: C-C in CC(C)C 369.2, C-Cl in NC(=O)CC(N)CCl 360.3
ΔH = 719.3 - 729.5 = -10.2 kJ/mol